Calculated enthalpies of isomers (gas phase, 298.15 K, from a machine-learned potential, ±1 kJ/mol)

C14H17F

isomer	relative enthalpy (kJ/mol)
Fc1ccc([C@H]2CC[C@H](C3CC3)C2)cc1	0
Fc1ccc([C@H]2CC[C@@H](C3CC3)C2)cc1	0

C10H12O3

isomer	relative enthalpy (kJ/mol)
C#C[C@H](C=C)OC/C=C/OC(C)=O	0
C#C[C@H](C=C)OC/C=C\OC(C)=O	4

C8H13NO3

isomer	relative enthalpy (kJ/mol)
CC(=O)O[C@H]1CCC[C@@H]1C(N)=O	0
CC(=O)O[C@H]1CCC[C@H]1C(N)=O	15